# Electron affinities of radicals (computed, gas phase, 298.15 K, from a machine-learned potential, ±0.02 eV)

radical	anion	electron affinity (eV)
BrC1=Cc2cccc(-c3ccccc3)c2[N]1	Brc1cc2cccc(-c3ccccc3)c2[n-]1	2.953
BrC1=Cc2cccc(Br)c2[N]1	Brc1cc2cccc(Br)c2[n-]1	3.102